Computed proton affinities (gas phase, 298.15 K, ±2 kJ/mol):

**COCC(C)C=O**

{"ion_formed": "C[OH+]CC(C)C=O", "atom": "O", "proton_affinity_kj_per_mol": 861}
{"ion_formed": "COCC(C)C=[OH+]", "atom": "O", "proton_affinity_kj_per_mol": 857}

**COC(N)c1ccccc1C(N)=O**

{"ion_formed": "COC([NH3+])c1ccccc1C(N)=O", "atom": "N", "proton_affinity_kj_per_mol": 974}

**acetylacetylene (C#CC(C)=O)**

{"ion_formed": "C#CC(C)=[OH+]", "atom": "O", "proton_affinity_kj_per_mol": 800}

**N#CN1CCN(C(F)(F)F)CC1**

{"ion_formed": "[NH+]#CN1CCN(C(F)(F)F)CC1", "atom": "N", "proton_affinity_kj_per_mol": 844}
{"ion_formed": "N#CN1CC[NH+](C(F)(F)F)CC1", "atom": "N", "proton_affinity_kj_per_mol": 813}
{"ion_formed": "N#C[NH+]1CCN(C(F)(F)F)CC1", "atom": "N", "proton_affinity_kj_per_mol": 779}

**CCC1CCCC1OS(=O)(=O)O**

{"ion_formed": "CCC1CCCC1OS(=O)(O)=[OH+]", "atom": "O", "proton_affinity_kj_per_mol": 780}
{"ion_formed": "CCC1CCCC1[OH+]S(=O)(=O)O", "atom": "O", "proton_affinity_kj_per_mol": 737}
{"ion_formed": "CCC1CCCC1OS(=O)(=O)[OH2+]", "atom": "O", "proton_affinity_kj_per_mol": 717}

**CN(C)c1ccc(S)nc1**

{"ion_formed": "CN(C)c1ccc(S)[nH+]c1", "atom": "N", "proton_affinity_kj_per_mol": 961}
{"ion_formed": "C[NH+](C)c1ccc(S)nc1", "atom": "N", "proton_affinity_kj_per_mol": 921}
{"ion_formed": "CN(C)c1ccc([SH2+])nc1", "atom": "S", "proton_affinity_kj_per_mol": 834}